Computed bond lengths and angles (gas phase, atoms numbered as in the SMILES, hydrogens last):

**NC(=O)NN(B(O)O)c1cccc(F)c1**

bond,length (Å)
N1-C2,1.357
C2=O3,1.212
C2-N4,1.403
N4-N5,1.399
N5-B6,1.450
B6-O7,1.362
B6-O8,1.359
N5-C9,1.419
C9:C10,1.398
C10:C11,1.391
C11:C12,1.387
C12:C13,1.383
C13-F14,1.343
C13:C15,1.380
C15:C9,1.399

angle,value (degrees)
N1-C2-O3,125.0
N1-C2-N4,114.9
O3-C2-N4,120.0
C2-N4-N5,119.7
N4-N5-B6,113.6
N4-N5-C9,116.5
B6-N5-C9,129.4
N5-B6-O7,120.5
N5-B6-O8,120.0
O7-B6-O8,119.5
N5-C9-C10,120.3
N5-C9-C15,120.5
C10-C9-C15,119.2
C9-C10-C11,120.2

**NC(=O)NN[C@H]1CCC[C@H](OCc2cn[nH]n2)N1**

bond,length (Å)
N1-C2,1.367
C2=O3,1.227
C2-N4,1.372
N4-N5,1.401
N5-C6,1.455
C6-C7,1.533
C7-C8,1.529
C8-C9,1.520
C9-C10,1.526
C10-O11,1.429
O11-C12,1.422
C12-C13,1.494
C13:C14,1.399
C14:N15,1.335
N15:N16,1.319
N16:N17,1.319
C10-N18,1.454
N18-C6,1.464
N17:C13,1.337

angle,value (degrees)
N1-C2-O3,123.3
N1-C2-N4,116.3
O3-C2-N4,120.4
C2-N4-N5,124.3
N4-N5-C6,113.8
N5-C6-C7,107.7
N5-C6-N18,112.5
C7-C6-N18,109.3
C6-C7-C8,111.5
C7-C8-C9,109.4
C8-C9-C10,111.0
C9-C10-O11,105.7
C9-C10-N18,110.6
O11-C10-N18,114.7

**NC(=O)NNc1[nH]c(Cl)nc1Cl**

bond,length (Å)
N1-C2,1.370
C2=O3,1.213
C2-N4,1.394
N4-N5,1.408
N5-C6,1.395
C6:N7,1.378
N7:C8,1.351
C8-Cl9,1.700
C8:N10,1.308
N10:C11,1.368
C11-Cl12,1.709
C11:C6,1.367

angle,value (degrees)
N1-C2-O3,123.6
N1-C2-N4,112.1
O3-C2-N4,124.3
C2-N4-N5,114.9
N4-N5-C6,115.4
N5-C6-N7,120.8
N5-C6-C11,134.3
N7-C6-C11,104.8
C6-N7-C8,106.3
N7-C8-Cl9,121.3
N7-C8-N10,113.5
Cl9-C8-N10,125.2
C8-N10-C11,103.8
N10-C11-Cl12,122.5

**NC(=O)NNc1cnnc(NC(=O)[C@H]2CCO[C@H]3CC[C@@H]32)c1**

bond,length (Å)
N1-C2,1.359
C2=O3,1.211
C2-N4,1.397
N4-N5,1.386
N5-C6,1.390
C6:C7,1.405
C7:N8,1.320
N8:N9,1.329
N9:C10,1.333
C10-N11,1.391
N11-C12,1.373
C12=O13,1.216
C12-C14,1.512
C14-C15,1.546
C15-C16,1.536
C16-O17,1.428
O17-C18,1.400
C18-C19,1.530
C19-C20,1.566
C20-C21,1.546
C10:C22,1.399
C22:C6,1.379
C21-C14,1.515
C21-C18,1.511

angle,value (degrees)
N1-C2-O3,124.9
N1-C2-N4,114.8
O3-C2-N4,120.1
C2-N4-N5,119.6
N4-N5-C6,119.0
N5-C6-C7,119.1
N5-C6-C22,123.0
C7-C6-C22,117.8
C6-C7-N8,123.2
C7-N8-N9,119.9
N8-N9-C10,119.1
N9-C10-N11,111.8
N9-C10-C22,124.6
N11-C10-C22,123.5

**NC(=O)NNc1cnnc(NC(=O)[C@H]2CCO[C@@H]3CC[C@@H]32)c1**

bond,length (Å)
N1-C2,1.371
C2=O3,1.210
C2-N4,1.395
N4-N5,1.394
N5-C6,1.394
C6:C7,1.404
C7:N8,1.321
N8:N9,1.330
N9:C10,1.332
C10-N11,1.396
N11-C12,1.369
C12=O13,1.218
C12-C14,1.515
C14-C15,1.525
C15-C16,1.518
C16-O17,1.418
O17-C18,1.401
C18-C19,1.544
C19-C20,1.550
C20-C21,1.547
C10:C22,1.395
C22:C6,1.378
C21-C14,1.535
C21-C18,1.545

angle,value (degrees)
N1-C2-O3,124.8
N1-C2-N4,112.8
O3-C2-N4,122.4
C2-N4-N5,115.7
N4-N5-C6,115.1
N5-C6-C7,119.0
N5-C6-C22,123.2
C7-C6-C22,117.6
C6-C7-N8,123.3
C7-N8-N9,119.9
N8-N9-C10,118.9
N9-C10-N11,111.8
N9-C10-C22,124.7
N11-C10-C22,123.4